Enthalpies of homolysis (calculated, isolated molecules, 298.15 K, ±0.5 kcal/mol)

CC(C)N1CCCCC1:

bond	radicals formed	enthalpy of homolysis (kcal/mol)
C-C	[CH3] + C[CH]N1CCCCC1	80.8
C-N	C[CH]C + C1CC[N]CC1	78.3
C-H	[CH2]C(C)N1CCCCC1 + [H]	101.5
C-H	C[C](C)N1CCCCC1 + [H]	92.2
C-H	CC(C)N1[CH]CCCC1 + [H]	91.1
C-H	CC(C)N1C[CH]CCC1 + [H]	100.4
C-H	CC(C)N1CC[CH]CC1 + [H]	99.1

CS(=O)(=O)CC#CCO:

bond	radicals formed	enthalpy of homolysis (kcal/mol)
C-S	[CH3] + O=[S](=O)CC#CCO	73.1
C-S	C[S](=O)=O + [CH2]C#CCO	59.2
C-C	[CH2]S(C)(=O)=O + [C]#CCO	126.2
C-C	[C]#CCS(C)(=O)=O + [CH2]O	120.9
C-O	[CH2]C#CCS(C)(=O)=O + [OH]	80.8
C-H	[CH2]S(=O)(=O)CC#CCO + [H]	104.8
C-H	CS(=O)(=O)[CH]C#CCO + [H]	90.9
C-H	CS(=O)(=O)CC#C[CH]O + [H]	83.2
O-H	CS(=O)(=O)CC#CC[O] + [H]	106.5

OCCC#CCF:

bond	radicals formed	enthalpy of homolysis (kcal/mol)
C-O	[OH] + [CH2]CC#CCF	96.0
C-C	[CH2]O + [CH2]C#CCF	76.7
C-C	[CH2]CO + [C]#CCF	126.9
C-C	[C]#CCCO + [CH2]F	122.8
C-F	[CH2]C#CCCO + [F]	98.0
O-H	[O]CCC#CCF + [H]	106.1
C-H	O[CH]CC#CCF + [H]	96.0
C-H	OC[CH]C#CCF + [H]	90.6
C-H	OCCC#C[CH]F + [H]	89.1

O=CC(O)C(O)C1CO1:

bond	radicals formed	enthalpy of homolysis (kcal/mol)
C-C	[CH]=O + O[CH]C(O)C1CO1	80.5
C-O	O=C[CH]C(O)C1CO1 + [OH]	89.7
C-C	O=C[CH]O + O[CH]C1CO1	65.6
C-O	O=CC(O)[CH]C1CO1 + [OH]	94.6
C-C	O=CC(O)[CH]O + [CH]1CO1	92.9
C-H	O=[C]C(O)C(O)C1CO1 + [H]	92.5
C-H	O=C[C](O)C(O)C1CO1 + [H]	80.1
O-H	[O]C(C=O)C(O)C1CO1 + [H]	110.2
C-H	O=CC(O)[C](O)C1CO1 + [H]	92.6
O-H	[O]C(C(O)C=O)C1CO1 + [H]	108.5
C-H	O=CC(O)C(O)[C]1CO1 + [H]	104.6
C-H	O=CC(O)C(O)C1[CH]O1 + [H]	105.1

CP(C)C=CCS:

bond	radicals formed	enthalpy of homolysis (kcal/mol)
C-P	[CH3] + C[P]C=CCS	70.0
C-P	C[P]C + [CH]=CCS	85.0
C-C	[CH]=CP(C)C + [CH2]S	93.9
C-S	[CH2]C=CP(C)C + [SH]	60.2
C-H	[CH2]P(C)C=CCS + [H]	97.7
C-H	CP(C)[C]=CCS + [H]	102.0
C-H	CP(C)C=[C]CS + [H]	107.4
C-H	CP(C)C=C[CH]S + [H]	81.6
S-H	CP(C)C=CC[S] + [H]	87.7

C#CCCOCP(C)C:

bond	radicals formed	enthalpy of homolysis (kcal/mol)
C-C	[C]#C + [CH2]COCP(C)C	125.8
C-C	C#C[CH2] + [CH2]OCP(C)C	76.1
C-O	C#CC[CH2] + CP(C)C[O]	79.3
C-O	C#CCC[O] + [CH2]P(C)C	79.2
C-P	C#CCCO[CH2] + C[P]C	68.7
C-P	C#CCCOC[P]C + [CH3]	75.8
C-H	[C]#CCCOCP(C)C + [H]	133.3
C-H	C#C[CH]COCP(C)C + [H]	90.2
C-H	C#CC[CH]OCP(C)C + [H]	96.3
C-H	C#CCCO[CH]P(C)C + [H]	92.1
C-H	C#CCCOCP([CH2])C + [H]	98.5

C=NCSC:

bond	radicals formed	enthalpy of homolysis (kcal/mol)
C-N	C=[N] + [CH2]SC	65.4
C-S	[CH2]N=C + C[S]	60.5
C-S	C=NC[S] + [CH3]	74.5
C-H	[CH]=NCSC + [H]	97.7
C-H	C=N[CH]SC + [H]	79.7
C-H	[CH2]SCN=C + [H]	94.7